# Calculated conformers of CC(=O)NCC(=O)C(=O)COC(F)(F)F (gas phase, atoms numbered as in the SMILES, hydrogens last, ±0.1 kcal/mol)

| conformer | shape | energy above the lowest (kcal/mol) |
| --- | --- | --- |
| 1 | C1-C2-N4-C5 -177°; C2-N4-C5-C6 40°; N4-C5-C6-O7 -150°; C5-C6-C8-O9 35°; C6-C8-C10-O11 -176° | 0.00 |
| 2 | C1-C2-N4-C5 -178°; C2-N4-C5-C6 37°; N4-C5-C6-O7 -149°; C5-C6-C8-O9 30°; C6-C8-C10-O11 180° | 0.60 |
| 3 | C1-C2-N4-C5 -171°; C2-N4-C5-C6 63°; N4-C5-C6-O7 21°; C5-C6-C8-O9 -14°; C6-C8-C10-O11 179° | 2.25 |
| 4 | C1-C2-N4-C5 -180°; C2-N4-C5-C6 179°; N4-C5-C6-O7 1°; C5-C6-C8-O9 -1°; C6-C8-C10-O11 180° | 2.36 |
| 5 | C1-C2-N4-C5 180°; C2-N4-C5-C6 178°; N4-C5-C6-O7 0°; C5-C6-C8-O9 0°; C6-C8-C10-O11 -180° | 2.37 |